Molecules heated until they break, 1.5 ps at each temperature, computed:

| SMILES | first breaks at (K) | bonds broken | pieces |
| --- | --- | --- | --- |
| COOPc1ccc2ccc3ccc(NBBC4CCCCC4)c4ccc1c2c34 | 2500 | O–O | C22H23B2NOP and CH3O |
| O=C(NC(=O)C12C3C4(C(=O)NC(=O)OBr)C1(C(=O)NC(=O)OBr)C1(C(=O)NC(=O)OBr)C2(C(=O)NC(=O)OBr)C3(C(=O)NC(=O)OBr)C41C(=O)NC(=O)OBr)OBr | 2500 | Br–O, 4 C–C and C–N | C20H7Br6N6O18, CHNO, CO2 and Br |
| c1cc([SiH2][SiH](c2ccc(NNC3CCCCC3)cc2)c2ccc(NNC3CCCCC3)cc2)ccc1NNC1CCCCC1 | 3200 | 2 C–C and 3 N–N | C18H18N3Si2 and 3 C6H12N |
| C=COOC(=O)SSc1ccc2c(SSC(=O)OOC=C)ccc(SSC(=O)OOC=C)c2c1 | 1000 | 2 C–S and 2 O–O | C13H8O3S6, 2 C2H3O and 2 CO2 |
| CC(F)(F)PC12CC3CC(C1)CC(PC(C)(F)F)(C3)C2 | 2500 | C–C and C–P | C12H18F2P and C2H4F2P |
| C=C[SiH2][Si](C=C)(C=C)C=C | 4000 | C=C, 2 C–H, 2 C–Si and Si–H | C7H9Si2, CH3 and 2 H |
| CC(C)(C)C(C(C)(C)C)(C(C)(C)C)C(C)(C)C | 1800 | C–C | C13H27 and C4H9 |
| CC(C)(P)NNc1ccc([SiH2][SiH](c2ccc(NNC(C)(C)P)cc2)c2ccc(NNC(C)(C)P)cc2)cc1 | 2500 | C–P and N–N | C24H36N5P2Si2, C3H7N and H2P |

---

SMILES	first breaks at (K)	bonds broken	pieces
ON[Si]1(c2ccccc2)O[SiH](S)O[Si](Bc2ccccc2)(C(F)(F)F)O1	none up to 4000	none	C13H15BF3NO4SSi3
O=C(O/N=N/C1CC1)c1ccc2ccc3ccc(C(=O)O/N=N/C4CC4)c4ccc1c2c34	1800	C–H and 2 N–O	C18H9O4, C3H5N2 and C3H4N2
BC12C3C4C5C3C1(NNC#CC13CC(C6CCCCC6)(C1)C3)C5C42	3200	8 C–C and N–N	C13H18N, C6H7BN and C2H2
C(=CC12CC3CC(C1)CC([SiH2]NC1CC1)(C3)C2)C12CC3CC(CC(C3)C1)C2	4000	9 C–C, 2 C–H and C–Si	C15H20, C3H8NSi, C4H6 and C3H5
CNC(=O)C12C3C4(C(=O)NC)C1(C(=O)NC)C1(C(=O)NC)C2(C(=O)NC)C3(C(=O)NC)C41C(=O)NC	3200	5 C–C and C–N	C20H25N6O6, CH4N and CO (carbon monoxide)
CNC(=O)NC(=O)[Si](C(=O)NC(=O)NC)(C(=O)NC(=O)NC)C(=O)NC(=O)NC	3200	C=O, 3 C–N and 2 C–Si	C6H10N4O4Si, C2H5N2O, CH2N2, CH3, CO2 and CO (carbon monoxide)
CC(C)(C)C1CC12CC2S	3200	2 C–C and C–H	C7H12 and C2H4S
CONNC(=O)C12C3(NNNNc4ccccc4)C4C1(C(=O)C15CC(C67CC(P)(C6)C7)(C1)C5)C1C4(C45CC(C(=O)NP)(C4)C5)C3C12C12CC(C#CNBr)(C1)C2	2500	Br–N, 7 C–C, C–H, N–N and N–O	C23H23BrN6O3P, C10H14P, C6H7N2, CH2O and H
CC(C)(PC12CC(C(F)(F)F)(C1)C2)[Si](C(C)(C)PC12CC(C(F)(F)F)(C1)C2)(C(C)(C)PC12CC(C(F)(F)F)(C1)C2)C(C)(C)PC12CC(C(F)(F)F)(C1)C2	3200	3 C–C, 2 C–P and 3 C–Si	2 C9H13F3P, C6H7F3P, C6H6F3, C3H7P and C3H6Si
O=C(O)c1cc2ccc3ccc(C45CC(C(F)(F)c6ccccc6)(C4)C5)c4ccc(c1C(=O)ONBr)c2c34	3200	C–C and N–O	C29H19F2O2, CO2 and HNBr
SNNc1ccc(-c2ccc(-c3ccc(NNS)cc3)cc2)cc1	2500	N–N and N–S	C18H15N3, H2NS and HS
O=C([SiH2]NC1CC(NNOSSNO)C1C1CCCCC1)C(F)(F)F	1800	N–O	C12H21F3N3OSi and H2NS2O2

---

SMILES,first breaks at (K),bonds broken,pieces
CO/N=N/C(=O)C(C)(C)B1NBN(NNSC2CCCCC2)BN1Br,1800,N–N,C5H13B3BrN6O2 and C6H12NS
CC(C)(/N=N/SSS)c1cc2ccc3c(-c4ccc(C(=O)O)cc4)ccc4ccc(c1N=NCl)c2c43,1000,"Cl–N, C–N and N–S","C26H18N2O2, HS3, N2 (nitrogen) and Cl"
BOC(=O)C(C)(C)SSC12CC(C(=O)NO)(C1)C2,4000,"B–H, B–O, C=O, 2 C–C and C–S","C6H8NO2S2, C4H6O, BHO and H"
O=CSNc1ccc(NSC=O)s1,2500,C–H and 2 N–S,"C4H4N2S, CHOS, COS and H"
N#CNN/C=C/[SiH2]C([SiH2]/C=C/NNC#N)[SiH2]/C=C/NNC#N,2500,N–N,C9H18N7Si3 and CHN2
O=COC(=O)BPC12CC3CC(C1)CC(PBC(=O)OC=O)(C3)C2,1800,2 B–C and 2 C–O,"C11H19B2O2P2, CHO2 and 2 CO"
CCC(F)(F)C1COC([SiH3])COC(C(C)(C)OOC#Cc2ccccc2)CO1,1000,O–O,C12H23F2O4Si and C8H5O
O=C(N=NC1CC12CC2N=NC(=O)NNN[N+](=O)[O-])NNN[N+](=O)[O-],1800,N–N,C7H12N11O4 and NO2
COOC(=O)OOc1ccc2c(c1)C1(OOC(=O)OOC)c3ccccc3C2(OOC(=O)OOC)c2ccccc21,1800,C–O and O–O,"C24H17O11, CH3O2 and CO2"
O=CP/N=N/C(=O)C1CC12CC2OP,2500,"2 C–C, C–H, C–N, C–P and N–P","C5H8OP, H2P, 2 CO (carbon monoxide) and N2 (nitrogen)"
O=C(NSNS)c1ccc2ccc3c(C(=O)NSNS)cc(C(=O)NSNS)c4ccc1c2c34,2500,N–S,C19H14N5O3S5 and H2NS
N#Cc1ccc(C#N)c(C#N)c1C#N,none up to 4000,none,C10H2N4
CC(C)(C)C#CS(=O)(=O)PC(=O)NC#CN,3200,C–N and C–P,"C6H10O2PS, C2H3N2 and CO (carbon monoxide)"
CC(C)(C)C(F)(F)S(=O)(=O)C(F)(F)C(C)(C)C,2500,2 C–S,2 C5H9F2 and SO2 (sulfur dioxide)
CCOC(=O)c1csc(C(=O)OCC)c1C(=O)OCC,4000,"2 C–C, 2 C–H and 3 C–O","C7H6O2S, 2 C2H4 (ethylene), H2O, CO2 and CO (carbon monoxide)"
CC(C)(C#CC(=O)O)C12C3C4C5(c6ccc(C(F)(F)F)cc6)C(C1C35SC(=O)Oc1ccc([N+](=O)[O-])cc1)C42[N+](=O)[O-],4000,"C~C, 5 C–C, C–H, 2 C–N, C–O and 2 C–S","C20H11F3O2, C7H7O, 2 NO2, HS and CO (carbon monoxide)"
O=C(OC(F)(F)F)C12CC3(C(=O)OC(F)(F)F)CC(C(=O)OC(F)(F)F)(C1)CC(C(=O)OC(F)(F)F)(C2)C3,3200,"C–C, 2 C–F and 3 C–O","C14H12F4O4, CF3O, 2 CF2O, CO (carbon monoxide) and F"
FC(F)(Br)c1csc(C(F)(F)Br)c1,none up to 4000,none,C6H2Br2F4S
O=[N+]([O-])c1cccc([N+](=O)[O-])c1,3200,C–N,C6H4NO2 and NO2
CC(C)(O)C1C(C(C)(C)O)C(C(C)(C)O)C1C(C)(C)O,3200,5 C–C,"C9H15O2, 2 C3H7O and CH3"

---

| SMILES | first breaks at (K) | bonds broken | pieces |
| --- | --- | --- | --- |
| C1CC(C2CC2)CC(C2CC2)C1 | 4000 | 5 C–C and 4 C–H | C10H14 and 2 CH3 |
| O=C(O)c1ccc2ccc3c(C(=O)O)cc(C(=O)O)c4ccc1c2c34 | none up to 4000 | none | C19H10O6 |
| OOO[PH]1=NP(OOO)(OOO)=NP(OOO)(OOO)=N1 | 2500 | 2 N=P, 2 N–P and 5 O–O | P2NO4, 5 HO2, PHO and N2 (nitrogen) |
| OCC12CC([SiH2][SiH](C34CC(CO)(C3)C4)C34CC(CO)(C3)C4)(C1)C2 | 3200 | 4 C–C, 2 C–H, C–Si and Si–Si | C12H20O2Si and C6H10OSi |
| COB1N(C=CCl)B(C#CC#CC(=O)Cl)N(SSC#CC(F)(F)NO)B(C(=O)C(C)(C)C)N1C(=O)OCNNc1ccccc1 | 3200 | B–C, 2 C–C, C–N, C–O, C–S, N–O and S–S | C10H5B3Cl2N3O2S2, C7H9N2, C4H9, CHF2N, CO2 (carbon dioxide) and 2 other small pieces |
| CC(C)(Cl)C12C3(N)C4C5(N=NC(=O)NNBr)C3C1(C=CC(=O)F)C5C42BPN | 1800 | 2 C–N | C14H17BClFN2OP, CH2BrN2O and N2 |
| C=Cc1ccc(C(=O)SC2CC(C(=O)NC=O)CC(C34CC(C5CCCCC5)(C3)C4)C2)cc1 | 4000 | 7 C–C, 2 C–H, C–N and C–S | C11H15, C9H7OS, C3H3O, 2 C2H4 (ethylene), CHNO and H |
| O=C(OC12CC(C1)C2)S(=O)(=O)C(=O)OC12CC(C1)C2 | 2500 | C–O and 2 C–S | C6H7O2, C5H7, CO2 (carbon dioxide) and SO2 (sulfur dioxide) |
| OC12CC(O)(C1)C2 | 4000 | 3 C–C and C–O | C3H5O, C2H2 and HO |
| FC(F)(F)OOC1C(OOC(F)(F)F)C(OOC(F)(F)F)C1OOC(F)(F)F | 2500 | 3 C–C, C–F, C–H and 4 O–O | CHF3O, C2H2O2, 2 CF3O, CF2O, CHO and 2 other small pieces |
| BPOOC1CC(OOPB)C1OOPB | 1000 | C–C and 3 O–O | C4H5O3, B2P2H6O2 and BPH3O |
| COCOC(=O)C12CC(C34C5C6C7C5C3(C35CC(C(=O)OCOC)(C3)C5)C7(C35CC(C(=O)OCOC)(C3)C5)C64)(C1)C2 | 3200 | 11 C–C, C–H and C–O | C21H22O6, C10H12O3, CH3 and H |